Pair of linked rings of single atoms of O and Si, Si13O11, computed

Start (Å):
O 3.44 0.06 -0.05
O 2.85 1.69 -0.09
Si 1.54 2.81 -0.12
Si 0.13 3.33 0.07
Si -1.78 3.04 0.02
Si -2.95 1.64 -0.02
Si -3.30 0.08 0.06
Si -2.81 -1.53 0.04
O -1.79 -3.06 0.06
O 0.02 -3.27 0.08
Si 1.60 -2.78 -0.08
Si 2.86 -1.76 0.03
O 6.99 -0.11 0.03
Si 6.25 -0.06 1.66
Si 5.14 0.02 2.85
Si 3.45 0.09 3.22
Si 1.76 -0.02 2.93
O 0.57 -0.03 1.71
O 0.23 -0.04 -0.04
O 0.61 -0.04 -1.61
O 1.76 -0.08 -3.07
Si 3.49 -0.03 -3.37
O 5.03 0.09 -2.90
O 6.37 0.06 -1.77

Relaxed: Si13O9 and O2
Energy released: 7733 kJ/mol, ±2%